**Conformers, calculated (gas phase, atoms numbered as in the SMILES, hydrogens last, from a machine-learned potential, ±0.1 kcal/mol)**

C=Cc1ccc(F)o1:

| conformer | shape | energy above the lowest (kcal/mol) |
| --- | --- | --- |
| 1 | C1-C2-C3-C4 -180° | 0.00 |
| 2 | C1-C2-C3-C4 0° | 1.52 |

COC(=O)OCSC:

| conformer | shape | energy above the lowest (kcal/mol) |
| --- | --- | --- |
| 1 | C1-O2-C3-O4 0°; O2-C3-O5-C6 -179°; C3-O5-C6-S7 -179°; O5-C6-S7-C8 -69° | 0.00 |
| 2 | C1-O2-C3-O4 3°; O2-C3-O5-C6 11°; C3-O5-C6-S7 75°; O5-C6-S7-C8 69° | 1.72 |
| 3 | C1-O2-C3-O4 0°; O2-C3-O5-C6 3°; C3-O5-C6-S7 -178°; O5-C6-S7-C8 -67° | 3.03 |
| 4 | C1-O2-C3-O4 180°; O2-C3-O5-C6 -180°; C3-O5-C6-S7 -179°; O5-C6-S7-C8 -71° | 3.05 |
| 5 | C1-O2-C3-O4 0°; O2-C3-O5-C6 180°; C3-O5-C6-S7 -180°; O5-C6-S7-C8 -180° | 3.35 |

CC(C)(C)N(CC#N)C(=O)O:

| conformer | shape | energy above the lowest (kcal/mol) |
| --- | --- | --- |
| 1 | C1-C2-N5-C6 -102°; C2-N5-C6-C7 74°; C2-N5-C9-O10 9°; N5-C9-O11-H23 -179° | 0.00 |
| 2 | C1-C2-N5-C6 -18°; C2-N5-C6-C7 -71°; C2-N5-C9-O10 170°; N5-C9-O11-H23 -179° | 0.64 |

CN(C)C/C(=N/O)N(C)C:

| conformer | shape | energy above the lowest (kcal/mol) |
| --- | --- | --- |
| 1 | C1-N2-C4-C5 169°; N2-C4-C5-N6 117°; C5-N6-O7-H19 -176°; C4-C5-N8-C9 125° | 0.00 |
| 2 | C1-N2-C4-C5 166°; N2-C4-C5-N6 120°; C5-N6-O7-H19 -11°; C4-C5-N8-C9 -31° | 0.25 |
| 3 | C1-N2-C4-C5 167°; N2-C4-C5-N6 103°; C5-N6-O7-H19 10°; C4-C5-N8-C9 -93° | 1.90 |
| 4 | C1-N2-C4-C5 75°; N2-C4-C5-N6 110°; C5-N6-O7-H19 -177°; C4-C5-N8-C9 150° | 3.06 |